Electron affinities of radicals, calculated (isolated molecules, 298.15 K, ±2 kJ/mol)

| radical | anion | electron affinity (kJ/mol) |
| --- | --- | --- |
| [NH]C(=O)C1SCCC1O | [NH-]C(=O)C1SCCC1O | 337 |
| NC(=O)[C]1SCCC1O | NC(=O)[C-]1SCCC1O | 164 |
| NC(=O)C1SCCC1[O] | NC(=O)C1SCCC1[O-] | 299 |